A distorted molecule: calculated positions (Å) and forces (eV/Å, ±0.009); atoms in the order of the SMILES, hydrogens last

C=CC[C@H]1C=C(C)C1:

Energy above the relaxed shape: 7.03 eV

Positions:
C1 0.27 -0.06 3.33
C2 -0.06 -0.94 2.23
C3 -0.71 -1.01 1.15
C4 0.00 -0.91 -0.16
C5 -0.58 -0.67 -1.34
C6 0.06 0.49 -1.72
C7 -0.26 1.25 -2.85
C8 0.89 0.43 -0.33
H9 -0.53 0.93 3.07
H10 0.82 -0.03 4.11
H11 0.76 -1.76 2.53
H12 -1.38 -1.83 1.06
H13 -1.47 -0.07 1.12
H14 1.00 -1.86 -0.06
H15 -1.30 -1.21 -1.90
H16 -0.97 1.16 -3.90
H17 -0.54 2.37 -2.49
H18 0.70 1.46 -3.48
H19 0.69 1.30 0.28
H20 1.81 0.33 -0.70

Forces:
C1 -9.71 2.31 -10.98
C2 11.80 -0.71 15.19
C3 -8.31 3.46 -8.54
C4 8.23 -1.92 5.52
C5 -1.39 2.01 -5.55
C6 -2.67 -4.60 3.30
C7 0.72 6.68 -5.78
C8 -4.86 0.39 -1.73
H9 2.46 -2.15 1.64
H10 3.76 -0.57 4.67
H11 -1.86 0.51 -1.56
H12 -0.68 -1.17 0.18
H13 1.23 -1.65 0.00
H14 -2.90 2.08 -0.58
H15 -0.68 -0.53 -0.30
H16 1.13 -1.09 3.70
H17 0.55 -2.35 -0.80
H18 -1.10 -0.11 1.26
H19 0.17 0.02 0.52
H20 4.11 -0.62 -0.17

Bond to hydrogen, length, relaxed length, force on H away from its neighbour:
C1–H9 1.30 1.08 -3.48
C1–H10 0.95 1.09 5.96
C2–H11 1.20 1.09 -2.01
C3–H12 1.06 1.09 1.32
C3–H13 1.21 1.10 -2.06
C4–H14 1.38 1.09 -3.57
C5–H15 1.06 1.08 0.89
C7–H16 1.27 1.09 -3.61
C7–H17 1.21 1.09 -2.54
C7–H18 1.17 1.08 -1.60
C8–H19 1.08 1.08 0.28
C8–H20 1.00 1.09 3.92